Calculated conformers (gas phase, atoms numbered as in the SMILES, hydrogens last, machine-learned potential, ±0.1 kcal/mol)

COC[C@H](O)/C=C\C(=O)S(C)(=O)=O

conformer: shape | energy above the lowest (kcal/mol)
1: C1-O2-C3-C4 174°; O2-C3-C4-O5 -57°; C3-C4-O5-H20 46°; C3-C4-C6-C7 -83°; C6-C7-C8-O9 11°; hydrogen bond O5-H···O2 2.21 Å | 0.00
2: C1-O2-C3-C4 -82°; O2-C3-C4-O5 -54°; C3-C4-O5-H20 39°; C3-C4-C6-C7 -83°; C6-C7-C8-O9 10°; hydrogen bond O5-H···O2 2.22 Å | 0.37
3: C1-O2-C3-C4 -177°; O2-C3-C4-O5 57°; C3-C4-O5-H20 -41°; C3-C4-C6-C7 -84°; C6-C7-C8-O9 9°; hydrogen bond O5-H···O2 2.20 Å | 0.42
4: C1-O2-C3-C4 -178°; O2-C3-C4-O5 -180°; C3-C4-O5-H20 165°; C3-C4-C6-C7 -174°; C6-C7-C8-O9 -14°; hydrogen bond O5-H···O9 2.02 Å | 1.38

CC(C)[C@H](O)[C@H](O)CCC#N

1: C1-C2-C4-O5 175°; C2-C4-O5-H20 72°; C2-C4-C6-O7 -179°; C4-C6-O7-H22 -44°; C4-C6-C8-C9 -178°; hydrogen bond O7-H···O5 2.16 Å | 0.00
2: C1-C2-C4-O5 177°; C2-C4-O5-H20 -45°; C2-C4-C6-O7 -180°; C4-C6-O7-H22 -40°; C4-C6-C8-C9 -177°; hydrogen bond O7-H···O5 2.17 Å | 0.83
3: C1-C2-C4-O5 -177°; C2-C4-O5-H20 -37°; C2-C4-C6-O7 174°; C4-C6-O7-H22 -30°; C4-C6-C8-C9 72°; hydrogen bond O5-H···N11 2.26 Å; hydrogen bond O7-H···O5 2.06 Å | 0.97
4: C1-C2-C4-O5 -65°; C2-C4-O5-H20 155°; C2-C4-C6-O7 73°; C4-C6-O7-H22 39°; C4-C6-C8-C9 -174°; hydrogen bond O7-H···O5 2.19 Å | 1.70
5: C1-C2-C4-O5 -180°; C2-C4-O5-H20 -176°; C2-C4-C6-O7 174°; C4-C6-O7-H22 172°; C4-C6-C8-C9 60°; hydrogen bond O5-H···O7 2.17 Å | 1.72